Distorted molecules: calculated positions (Å) and forces (eV/Å, ±0.009); atoms in the order of the SMILES, hydrogens last

**CN(CS)C(=O)CC=O**

Energy above the relaxed shape: 0.329 eV

atom x y z Fx Fy Fz
C1 0.059 -1.346 0.943 -1.069 0.545 0.164
N2 0.003 0.093 0.819 2.090 2.129 0.918
C3 1.071 0.831 1.611 -0.563 -1.216 -2.089
S4 2.696 0.872 0.773 0.022 -0.600 0.594
C5 -0.470 0.827 -0.235 -0.675 -0.100 0.621
O6 -0.194 2.006 -0.429 0.313 -0.553 0.106
C7 -1.505 0.134 -1.067 -0.639 -0.213 -1.802
C8 -0.822 -0.662 -2.208 0.811 3.486 0.701
O9 -0.882 -1.829 -2.323 -0.250 -2.472 -0.431
H10 -0.663 -1.757 0.263 -0.311 -0.477 -0.029
H11 1.011 -1.728 0.668 0.976 -0.267 -0.147
H12 -0.183 -1.606 1.977 0.040 -0.150 -0.237
H13 1.223 0.280 2.500 0.090 -0.369 0.999
H14 0.775 1.835 1.773 -0.454 0.662 0.240
H15 2.343 1.755 -0.131 -0.251 0.498 -0.478
H16 -2.105 0.940 -1.562 0.392 -0.692 0.546
H17 -2.139 -0.581 -0.537 0.055 0.365 0.084
H18 -0.159 -0.006 -2.859 -0.577 -0.577 0.240

**CC(=O)NCOC(=O)OCC1CC1**

Energy above the relaxed shape: 0.428 eV

atom x y z Fx Fy Fz
C1 -0.120 -2.085 4.063 1.425 -0.426 -1.329
C2 0.896 -2.052 2.872 -1.224 -2.249 1.200
O3 1.342 -3.082 2.394 -0.054 0.071 0.091
N4 1.260 -0.852 2.437 0.591 1.444 -1.063
C5 2.100 -0.718 1.280 1.226 2.605 1.051
O6 1.394 -0.497 0.073 -0.051 -1.396 -0.621
C7 0.717 0.600 0.000 -1.930 3.547 0.444
O8 0.639 1.506 0.850 0.507 -2.031 -1.268
O9 0.040 0.669 -1.175 0.964 -0.385 1.014
C10 -0.699 1.890 -1.386 0.556 -0.592 -0.873
C11 -1.370 1.724 -2.727 -1.188 0.289 -0.231
C12 -0.775 0.996 -3.898 0.006 -0.391 1.134
C13 -1.973 0.391 -3.172 0.447 0.603 0.080
H14 0.460 -2.451 4.918 -0.385 0.259 -0.030
H15 -0.510 -1.097 4.193 -0.361 0.402 0.526
H16 -0.907 -2.800 3.820 0.160 0.154 0.057
H17 0.795 -0.026 2.773 0.092 0.054 -0.078
H18 2.708 -1.585 1.124 -0.056 -0.469 0.047
H19 2.758 0.212 1.407 -0.840 -1.405 0.067
H20 -1.409 2.007 -0.581 -0.174 0.162 0.146
H21 -0.001 2.732 -1.423 -0.123 -0.127 0.237
H22 -1.989 2.601 -2.947 0.272 -0.335 -0.067
H23 0.178 0.543 -3.712 0.245 -0.273 0.069
H24 -0.875 1.370 -4.889 -0.326 0.331 -0.433
H25 -1.813 -0.453 -2.504 0.051 0.174 -0.376
H26 -2.924 0.425 -3.694 0.167 -0.014 0.204

**C=C/C=C\[C@@H](OC=C)c1ccc(C#N)cc1**

Energy above the relaxed shape: 2.886 eV

atom x y z Fx Fy Fz
C1 -4.141 0.124 0.555 0.012 0.002 0.002
C2 -2.865 -0.152 0.257 -0.014 0.013 0.001
C3 -2.199 0.384 -0.920 -0.005 -0.013 0.019
C4 -0.928 0.160 -1.283 0.007 0.043 -0.009
C5 0.080 -0.661 -0.532 0.466 1.748 0.983
O6 0.806 -1.494 -1.424 -0.974 2.533 2.075
C7 -0.029 -2.434 -1.698 14.042 -3.143 -7.880
C8 -1.072 -3.010 -1.640 -10.420 -2.669 2.563
C9 1.076 0.231 0.181 -0.088 0.120 0.132
C10 0.600 1.167 1.102 0.031 -0.004 -0.002
C11 1.476 1.988 1.790 0.004 0.043 0.037
C12 2.850 1.886 1.553 -0.039 -0.026 -0.008
C13 3.763 2.737 2.260 0.008 0.004 -0.002
N14 4.499 3.424 2.831 0.004 0.006 0.006
C15 3.330 0.959 0.631 0.062 0.008 -0.011
C16 2.445 0.133 -0.050 -0.105 -0.020 -0.008
H17 -4.616 -0.291 1.433 0.004 0.008 -0.017
H18 -4.734 0.773 -0.076 0.012 -0.013 0.009
H19 -2.303 -0.799 0.920 -0.007 -0.005 0.000
H20 -2.806 1.021 -1.554 0.014 -0.001 0.001
H21 -0.541 0.619 -2.185 -0.001 0.007 -0.002
H22 -0.408 -1.295 0.214 0.059 0.020 -0.007
H23 0.841 -3.164 -2.524 -2.330 1.563 1.953
H24 -1.395 -3.937 -2.087 0.451 0.186 -0.071
H25 -1.779 -2.465 -1.036 -1.219 -0.382 0.256
H26 -0.464 1.259 1.273 -0.007 0.003 0.003
H27 1.108 2.710 2.504 0.008 -0.010 -0.009
H28 4.393 0.886 0.451 -0.014 0.000 0.002
H29 2.815 -0.589 -0.760 0.040 -0.021 -0.016